Calculated bond dissociation enthalpy by substituent (isolated molecules, 298.15 K, machine-learned potential, ±0.018 eV)

substituent: molecule | product | bond dissociation enthalpy (eV)
- 2-furyl: FCCc1ccco1 | [CH2]F + [CH2]c1ccco1 | 3.320
- isopropenyl: C=C(C)CCF | [CH2]C(=C)C + [CH2]F | 3.387
- 4-aminophenyl: Nc1ccc(CCF)cc1 | [CH2]c1ccc(N)cc1 + [CH2]F | 3.434
- phenyl: FCCc1ccccc1 | [CH2]F + [CH2]c1ccccc1 | 3.467
- methylthio: CSCCF | [CH2]SC + [CH2]F | 3.631
- amino: NCCF | [CH2]N + [CH2]F | 3.702
- mercapto: FCCS | [CH2]F + [CH2]S | 3.717
- dimethylphosphino: CP(C)CCF | [CH2]P(C)C + [CH2]F | 3.744
- acetamido: CC(=O)NCCF | [CH2]NC(C)=O + [CH2]F | 3.745
- cyclopropyl: FCCC1CC1 | [CH2]F + [CH2]C1CC1 | 3.870
- silyl: FCC[SiH3] | [CH2]F + [CH2][SiH3] | 3.877
- chloro: FCCCl | [CH2]F + [CH2]Cl | 3.886
- bromo: FCCBr | [CH2]F + [CH2]Br | 3.916
- acetoxy: CC(=O)OCCF | [CH2]OC(C)=O + [CH2]F | 3.936
- isopropyl: CC(C)CCF | [CH2]C(C)C + [CH2]F | 3.955
- trifluoromethoxy: FCCOC(F)(F)F | [CH2]F + [CH2]OC(F)(F)F | 3.965
- chloromethyl: FCCCCl | [CH2]F + [CH2]CCl | 3.988
- hydroxymethyl: OCCCF | [CH2]CO + [CH2]F | 4.019
- methoxymethyl: COCCCF | [CH2]COC + [CH2]F | 4.044
- cyanomethyl: N#CCCCF | [CH2]CC#N + [CH2]F | 4.045